Conformers (calculated, gas phase, atoms numbered as in the SMILES, hydrogens last, from a machine-learned potential, ±0.1 kcal/mol):

C[C@H](c1csnn1)[C@]1(B(O)O)NCC[C@H]2CC[C@H]3CCCC[C@]231

| conformer | shape | relative energy (kcal/mol) |
| --- | --- | --- |
| 1 | C1-C2-C3-C4 -66°; C1-C2-C8-B9 64°; C2-C8-B9-O10 87°; C8-B9-O10-H29 -178°; C8-B9-O11-H30 -2°; C2 on C8 equatorial; B9 on C8 axial; C16 on C15 axial; C22 on C23 axial; C18 on C23 equatorial; C17 on C18 equatorial; C8 on C23 axial; C15 on C23 equatorial; hydrogen bond O11-H···N12 2.03 Å | 0.00 |
| 2 | C1-C2-C3-C4 -72°; C1-C2-C8-B9 147°; C2-C8-B9-O10 -115°; C8-B9-O10-H29 3°; C8-B9-O11-H30 -172°; hydrogen bond O10-H···N12 1.99 Å | 1.14 |
| 3 | C1-C2-C3-C4 -83°; C1-C2-C8-B9 166°; C2-C8-B9-O10 -120°; C8-B9-O10-H29 173°; C8-B9-O11-H30 -171° | 3.90 |

C[C@H](c1csnn1)[C@]1(B(O)O)NCC[C@@H]2CC[C@@H]3CCCC[C@]321

| conformer | shape | relative energy (kcal/mol) |
| --- | --- | --- |
| 1 | C1-C2-C3-C4 -8°; C1-C2-C8-B9 -58°; C2-C8-B9-O10 -79°; C8-B9-O10-H29 -6°; C8-B9-O11-H30 -175°; hydrogen bond O10-H···N12 1.95 Å; hydrogen bond N12-H···N7 2.06 Å | 0.00 |
| 2 | C1-C2-C3-C4 83°; C1-C2-C8-B9 75°; C2-C8-B9-O10 -59°; C8-B9-O10-H29 178°; C8-B9-O11-H30 173° | 2.22 |
| 3 | C1-C2-C3-C4 -16°; C1-C2-C8-B9 140°; C2-C8-B9-O10 111°; C8-B9-O10-H29 -179°; C8-B9-O11-H30 177° | 6.95 |
| 4 | C1-C2-C3-C4 -33°; C1-C2-C8-B9 86°; C2-C8-B9-O10 -56°; C8-B9-O10-H29 -176°; C8-B9-O11-H30 175° | 9.15 |

C[C@H](c1csnn1)[C@]1(B(O)O)NCC[C@@H]2CC[C@@H]3CCCC[C@@]321

| conformer | shape | relative energy (kcal/mol) |
| --- | --- | --- |
| 1 | C1-C2-C3-C4 -39°; C1-C2-C8-B9 144°; C2-C8-B9-O10 -88°; C8-B9-O10-H29 -2°; C8-B9-O11-H30 -174°; C2 on C8 equatorial; B9 on C8 axial; C16 on C15 equatorial; C22 on C23 axial; C18 on C23 equatorial; C17 on C18 axial; C8 on C23 axial; C15 on C23 equatorial; hydrogen bond O10-H···N12 2.10 Å | 0.00 |
| 2 | C1-C2-C3-C4 3°; C1-C2-C8-B9 -52°; C2-C8-B9-O10 -77°; C8-B9-O10-H29 -9°; C8-B9-O11-H30 -178°; hydrogen bond O10-H···N12 2.07 Å; hydrogen bond N12-H···N7 2.17 Å | 0.43 |
| 3 | C1-C2-C3-C4 -56°; C1-C2-C8-B9 147°; C2-C8-B9-O10 -121°; C8-B9-O10-H29 175°; C8-B9-O11-H30 -9°; C2 on C8 equatorial; B9 on C8 axial; C16 on C15 equatorial; C22 on C23 axial; C18 on C23 equatorial; C17 on C18 axial; C8 on C23 axial; C15 on C23 equatorial | 3.45 |
| 4 | C1-C2-C3-C4 -77°; C1-C2-C8-B9 54°; C2-C8-B9-O10 -88°; C8-B9-O10-H29 176°; C8-B9-O11-H30 178°; C2 on C8 equatorial; B9 on C8 axial; C16 on C15 equatorial; C22 on C23 axial; C18 on C23 equatorial; C17 on C18 axial; C8 on C23 axial; C15 on C23 axial | 7.39 |

C[C@H](c1csnn1)[C@H]1CCCc2ccccc21

| conformer | shape | relative energy (kcal/mol) |
| --- | --- | --- |
| 1 | C1-C2-C3-C4 156°; C1-C2-C8-C9 60° | 0.00 |
| 2 | C1-C2-C3-C4 113°; C1-C2-C8-C9 174° | 1.16 |
| 3 | C1-C2-C3-C4 -47°; C1-C2-C8-C9 176° | 1.58 |
| 4 | C1-C2-C3-C4 -6°; C1-C2-C8-C9 -76° | 1.66 |
| 5 | C1-C2-C3-C4 -133°; C1-C2-C8-C9 54° | 1.86 |